**Conformers (calculated, gas phase, atoms numbered as in the SMILES, hydrogens last, ±0.004 eV)**

**C=C(CO/C=C\C(=O)O)c1ccc(Cl)cc1**

conformer: shape | ΔE (eV)
- 1: C1-C2-C3-O4 136°; C2-C3-O4-C5 -64°; C3-O4-C5-C6 162°; C5-C6-C7-O8 0°; C6-C7-O9-H23 179° | 0.000
- 2: C1-C2-C3-O4 -116°; C2-C3-O4-C5 175°; C3-O4-C5-C6 167°; C5-C6-C7-O8 -4°; C6-C7-O9-H23 180° | 0.003
- 3: C1-C2-C3-O4 -127°; C2-C3-O4-C5 68°; C3-O4-C5-C6 -149°; C5-C6-C7-O8 -179°; C6-C7-O9-H23 0° | 0.008

**COP(=O)(OC)OCC(=O)OCS(C)(=O)=O**

- 1: C1-O2-P3-O4 -52°; O2-P3-O5-C6 -172°; O2-P3-O7-C8 108°; P3-O7-C8-C9 75°; O7-C8-C9-O10 17° | 0.000
- 2: C1-O2-P3-O4 180°; O2-P3-O5-C6 -180°; O2-P3-O7-C8 107°; P3-O7-C8-C9 75°; O7-C8-C9-O10 16° | 0.020
- 3: C1-O2-P3-O4 -47°; O2-P3-O5-C6 50°; O2-P3-O7-C8 132°; P3-O7-C8-C9 -69°; O7-C8-C9-O10 166° | 0.038
- 4: C1-O2-P3-O4 -55°; O2-P3-O5-C6 65°; O2-P3-O7-C8 132°; P3-O7-C8-C9 69°; O7-C8-C9-O10 13° | 0.096